Bonds broken and formed, calculated (gas phase, 298.15 K, bond dissociation enthalpies in kcal/mol, from a machine-learned potential, ±0.6 kcal/mol)

COc1ccc(CC(F)C#N)cc1 + methane, C -> COc1ccc(CC(C)F)cc1 + hydrogen cyanide, C#N: ΔH 1.8 kcal/mol
  broken: C-C in COc1ccc(CC(F)C#N)cc1 116.2, C-H in methane, C 104.7
  formed: C-C in COc1ccc(CC(C)F)cc1 92.8, C-H in hydrogen cyanide, C#N 126.3

COc1ccc(CC(F)C(F)(F)F)cc1 + chloromethane, CCl -> CCc1ccc(OC)cc1 + FC(Cl)C(F)(F)F: ΔH 5.7 kcal/mol
  broken: C-C in COc1ccc(CC(F)C(F)(F)F)cc1 82.2, C-Cl in chloromethane, CCl 83.6
  formed: C-C in CCc1ccc(OC)cc1 76.9, C-Cl in FC(Cl)C(F)(F)F 83.2

CP(C)C(F)C[Si](C)(C)C + hydrogen fluoride, F -> fluorine, FF + CP(C)CC[Si](C)(C)C: ΔH 111.6 kcal/mol
  broken: F-C in CP(C)C(F)C[Si](C)(C)C 106.5, F-H in hydrogen fluoride, F 136.3
  formed: F-F in fluorine, FF 38.3, C-H in CP(C)CC[Si](C)(C)C 92.9